Calculated proton affinities (isolated molecules, 298.15 K, machine-learned potential, ±0.6 kcal/mol)

**C=CCOC(C=C)S(C)=O**

ion formed	atom	proton affinity (kcal/mol)
C=CCOC(C=C)S(C)=[OH+]	O	217.2

**C=CCOC(C=C)c1ccc(C(F)(F)F)cc1**

ion formed	atom	proton affinity (kcal/mol)
C=CC[OH+]C(C=C)c1ccc(C(F)(F)F)cc1	O	199.2

**C=CCOC(C=C)c1ccc(C)cc1**

ion formed	atom	proton affinity (kcal/mol)
C=CC[OH+]C(C=C)c1ccc(C)cc1	O	206.3

**C=CCOC(C=C)c1ccc(Cl)cc1**

ion formed	atom	proton affinity (kcal/mol)
C=CC[OH+]C(C=C)c1ccc(Cl)cc1	O	201.3

**C=CCOC(C=C)c1ccc(F)cc1**

ion formed	atom	proton affinity (kcal/mol)
C=CC[OH+]C(C=C)c1ccc(F)cc1	O	202.3

**C=CCOC(C=C)c1ccc(N)cc1**

ion formed	atom	proton affinity (kcal/mol)
C=CCOC(C=C)c1ccc([NH3+])cc1	N	213.7
C=CC[OH+]C(C=C)c1ccc(N)cc1	O	209.0

**C=CCOC(C=C)c1ccc(OC)cc1**

ion formed	atom	proton affinity (kcal/mol)
C=CC[OH+]C(C=C)c1ccc(OC)cc1	O	207.7
C=CCOC(C=C)c1ccc([OH+]C)cc1	O	191.3

**C=CCOC(C=C)c1ccccc1**

ion formed	atom	proton affinity (kcal/mol)
C=CC[OH+]C(C=C)c1ccccc1	O	204.8

**C=CCOC(N)C=C**

ion formed	atom	proton affinity (kcal/mol)
C=CCOC([NH3+])C=C	N	220.6

**C=CCOC(O)C=C**

ion formed	atom	proton affinity (kcal/mol)
C=CC[OH+]C(O)C=C	O	197.6

**C=CCOC([SiH3])C=C**

ion formed	atom	proton affinity (kcal/mol)
C=CC[OH+]C([SiH3])C=C	O	198.2

**C=CCOCC=CBr**

ion formed	atom	proton affinity (kcal/mol)
C=CC[OH+]CC=CBr	O	200.1